# Arch cut from calcium oxide, Ca14O14, heated, 1.5 ps at each temperature, computed

temperature (K),bonds left from before heating,pieces,outcome
300,100%,1,folds up
700,100%,1,folds up
1100,95%,1,folds up
1600,95%,1,folds up
2200,92%,1,bends but holds

---

# Stool cut from cubic boron nitride, B8H22N8, heated, 1.5 ps at each temperature

| temperature (K) | bonds left from before heating | pieces | outcome |
| --- | --- | --- | --- |
| 300 | 100% | 1 | holds its shape |
| 700 | 100% | 1 | holds its shape |
| 1100 | 100% | 1 | holds its shape |
| 1600 | 97% | 1 | holds its shape |
| 2200 | 92% | 2 | loses a piece |

Pieces at the end of 2200 K: B7H18N7 and BH4N

---

# Wagon cut from germanium, Ge18H32, heated, 1.5 ps at each temperature

| temperature (K) | bonds left from before heating | pieces | outcome |
| --- | --- | --- | --- |
| 300 | 100% | 1 | holds its shape |
| 700 | 100% | 1 | holds its shape |
| 1100 | 100% | 1 | holds its shape |
| 1600 | 100% | 1 | holds its shape |
| 2200 | 100% | 1 | holds its shape |